Conformers (computed, isolated molecules, atoms numbered as in the SMILES, hydrogens last, ±0.4 kJ/mol)

Cc1ccc([C@@H]2C=CCC2)cc1

conformer	shape	energy above the lowest (kJ/mol)
1	C4-C5-C6-C7 -133°	0.0
2	C4-C5-C6-C7 43°	1.2
3	C4-C5-C6-C7 130°	7.9

CP(C)[C@@]1(C(F)(F)F)C[C@@H](C[C@@H]2CN[C@@H]3CCCCC[C@@H]23)CCS1

conformer	shape	energy above the lowest (kJ/mol)
1	C1-P2-C4-C5 83°; P2-C4-C5-F6 -53°; C9-C10-C11-C12 -65°; C10-C11-C12-C13 -60°; P2 on C4 equatorial; C5 on C4 axial; C11 on C10 equatorial	0.0
2	C1-P2-C4-C5 85°; P2-C4-C5-F6 67°; C9-C10-C11-C12 -169°; C10-C11-C12-C13 42°; P2 on C4 equatorial; C5 on C4 axial; C11 on C10 equatorial	8.2
3	C1-P2-C4-C5 -63°; P2-C4-C5-F6 172°; C9-C10-C11-C12 -56°; C10-C11-C12-C13 79°	18.0
4	C1-P2-C4-C5 -63°; P2-C4-C5-F6 171°; C9-C10-C11-C12 -166°; C10-C11-C12-C13 45°	21.7
5	C1-P2-C4-C5 51°; P2-C4-C5-F6 62°; C9-C10-C11-C12 -171°; C10-C11-C12-C13 175°	25.6